Electron affinities of radicals, computed (gas phase, 298.15 K, from a machine-learned potential, ±0.02 eV):

radical: anion, electron affinity (eV)
O=C[C]1CC(C(=O)O)CO1: O=C[C-]1CC(C(=O)O)CO1, 1.704
COC(C[O])CC1CCC1: COC(C[O-])CC1CCC1, 1.997
O=CC1C[C](C(=O)O)CO1: O=CC1C[C-](C(=O)O)CO1, 2.111
[CH2]C(=O)c1ccc2ccc(C(=O)O)cc2n1: [CH2-]C(=O)c1ccc2ccc(C(=O)O)cc2n1, 2.298
[CH2]C(=O)c1ccc2ccc(C#N)nc2c1: [CH2-]C(=O)c1ccc2ccc(C#N)nc2c1, 2.512
C1=CN=N[N]1: c1c[n-]nn1, 3.474
[O]C(=O)C1COC(C=O)C1: O=CC1CC(C(=O)[O-])CO1, 3.893
CC(=O)c1ccc2ccc(C([O])=O)cc2n1: CC(=O)c1ccc2ccc(C(=O)[O-])cc2n1, 3.935